## Tautomeric equilibria (calculated, gas phase, 298.15 K, machine-learned potential, ±0.016 eV)

| tautomer A | tautomer B | ΔH (A to B) (eV) | ΔG (A to B) (eV) |
| --- | --- | --- | --- |
| N#CCC(O)C=N | N#CCC(=O)CN | -0.194 | -0.243 |
| N#CCC(O)=CN | N#CCC(=O)CN | -0.191 | -0.228 |
| N#CC=C(O)CN | N#CCC(=O)CN | -0.071 | -0.118 |
| CC=CC(=O)CCN | C=CCC(=O)CCN | 0.193 | 0.186 |
| CC=CC(O)=CCN | C=CCC(=O)CCN | -0.063 | -0.094 |
| C=CC=C(O)CCN | C=CCC(=O)CCN | -0.121 | -0.163 |
| C=CCC(O)=CCN | C=CCC(=O)CCN | -0.303 | -0.328 |
| C=CCCC(=O)C(C)=O | C=CC=CC(O)C(C)=O | 0.260 | 0.287 |
| C=C(O)C(=O)C=CCC | C=CC=CC(O)C(C)=O | 0.216 | 0.180 |
| C=CC=CC(=O)C(C)O | C=CC=CC(O)C(C)=O | 0.081 | 0.058 |
| CCC=CC(=O)C(C)=O | C=CC=CC(O)C(C)=O | 0.416 | 0.425 |
| C=C1N=CC(C#N)=CN1 | Cc1ncc(C#N)cn1 | -0.921 | -0.943 |
| NCOC(O)=C(O)S | NCOC(=O)C(O)S | -1.163 | -1.137 |
| NCOC(O)C(=O)S | NCOC(=O)C(O)S | -0.370 | -0.369 |
| NCOC(O)C(O)=S | NCOC(=O)C(O)S | -0.514 | -0.590 |
| CC(C)c1c[nH]nn1 | CC(C)c1cn[nH]n1 | -0.145 | -0.143 |
| CC(C)c1cnn[nH]1 | CC(C)c1cn[nH]n1 | -0.170 | -0.165 |
| C=CC=NC(O)=CC=O | C=CC=NC(=O)CC=O | 0.076 | 0.010 |
| Sc1ncc(Br)[nH]1 | Sc1nc(Br)c[nH]1 | -0.058 | -0.059 |
| S=c1[nH]cc(Br)[nH]1 | Sc1nc(Br)c[nH]1 | 0.162 | 0.119 |